Calculated geometry and vibrations (gas phase, Å, at the energy minimum):

**O=C(CC1CCC1)/N=C/Br, C7H10BrNO**

Frequencies (harmonic, cm-1): 26, 54, 73, 112, 146, 169, 189, 220, 327, 375, 455, 570, 622, 663, 765, 786, 800, 874, 899, 916, 939, 945, 970, 988, 1062, 1114, 1136, 1160, 1205, 1224, 1258, 1260, 1270, 1279, 1296, 1312, 1350, 1419, 1454, 1484, 1491, 1519, 1658, 1776, 3030, 3047, 3052, 3065, 3071, 3082, 3115, 3125, 3127, 3136
Zero-point energy: 100.7 kcal/mol
Entropy at 298.15 K (vibrations below 60 cm^-1 counted as 60): 441.4 J/(mol K)
Rotational constants (GHz): 3.465, 0.267, 0.264

20
C7H10BrNO
O -0.567 1.871 -1.220
C -1.268 0.973 -0.829
C -0.954 0.078 0.338
C 0.460 0.237 0.840
C 1.624 -0.270 -0.039
C 2.325 -0.751 1.250
C 0.950 -0.714 1.954
N -2.547 0.698 -1.408
C -2.569 0.617 -2.661
Br -4.175 0.315 -3.593
H -1.689 0.306 1.116
H -1.154 -0.954 0.037
H 0.641 1.275 1.121
H 1.304 -1.117 -0.650
H 2.133 0.454 -0.670
H 2.990 0.014 1.646
H 2.853 -1.700 1.220
H 0.904 -0.364 2.982
H 0.448 -1.681 1.884
H -1.708 0.712 -3.318

**O=C(CC1CCC1)/N=C\Br, C7H10BrNO**

Frequencies (harmonic, cm-1): 27, 39, 85, 107, 116, 178, 244, 324, 376, 400, 472, 577, 638, 644, 701, 776, 795, 856, 884, 894, 916, 938, 969, 988, 1059, 1106, 1133, 1156, 1205, 1225, 1258, 1260, 1271, 1278, 1297, 1306, 1349, 1415, 1454, 1484, 1492, 1519, 1706, 1796, 3028, 3049, 3052, 3066, 3070, 3083, 3114, 3126, 3137, 3193
Zero-point energy: 101.0 kcal/mol
Entropy at 298.15 K (vibrations below 60 cm^-1 counted as 60): 434.8 J/(mol K)
Rotational constants (GHz): 1.602, 0.503, 0.432

20
C7H10BrNO
O 0.659 -0.433 -2.337
C 1.332 -0.096 -1.401
C 1.012 -0.363 0.046
C -0.402 -0.855 0.243
C -0.922 -1.020 1.688
C -2.291 -0.494 1.202
C -1.566 0.128 -0.011
N 2.588 0.539 -1.599
C 2.706 1.779 -1.667
Br 1.268 3.036 -1.502
H 1.747 -1.084 0.414
H 1.183 0.561 0.607
H -0.563 -1.770 -0.327
H -0.876 -2.009 2.140
H -0.442 -0.301 2.354
H -2.941 -1.312 0.897
H -2.842 0.171 1.863
H -1.254 1.152 0.199
H -2.051 0.095 -0.983
H 3.654 2.274 -1.826

**C=C[C@]1(COC2CCCCC2)CCCCC[C@H]1NC, C17H31NO**

Frequencies (harmonic, cm-1): 27, 42, 56, 86, 100, 103, 130, 135, 170, 182, 197, 219, 237, 256, 272, 290, 305, 326, 343, 358, 371, 394, 402, 416, 455, 477, 490, 499, 514, 542, 585, 668, 692, 760, 785, 806, 820, 829, 831, 853, 860, 879, 884, 891, 925, 937, 939, 967, 979, 989, 1008, 1017, 1034, 1044, 1046, 1053, 1055, 1065, 1096, 1097, 1113, 1125, 1133, 1138, 1145, 1164, 1166, 1177, 1190, 1202, 1223, 1228, 1242, 1268, 1272, 1292, 1297, 1304, 1308, 1321, 1342, 1354, 1356, 1362, 1366, 1372, 1382, 1387, 1389, 1393, 1396, 1398, 1400, 1405, 1416, 1444, 1457, 1461, 1475, 1484, 1487, 1488, 1492, 1493, 1495, 1500, 1503, 1507, 1509, 1511, 1520, 1530, 1683, 2923, 2951, 2961, 2984, 3009, 3010, 3014, 3022, 3024, 3030, 3032, 3036, 3043, 3054, 3055, 3062, 3066, 3070, 3071, 3079, 3081, 3082, 3085, 3087, 3095, 3114, 3121, 3124, 3148, 3234, 3512
Zero-point energy: 290.2 kcal/mol
Entropy at 298.15 K (vibrations below 60 cm^-1 counted as 60): 586.6 J/(mol K)
Rotational constants (GHz): 0.521, 0.269, 0.255

50
C17H31NO
C 2.668 -2.972 -0.165
C 1.345 -2.818 -0.218
C 0.552 -1.547 -0.435
C -0.460 -1.500 0.718
O -1.341 -0.411 0.565
C -2.139 -0.170 1.722
C -1.361 0.618 2.773
C -0.989 2.008 2.267
C -2.224 2.775 1.803
C -2.986 1.989 0.741
C -3.362 0.604 1.257
C -0.242 -1.710 -1.749
C 0.531 -1.451 -3.044
C 0.452 0.005 -3.503
C 1.188 1.011 -2.623
C 0.861 0.929 -1.134
C 1.471 -0.309 -0.462
N 1.927 0.007 0.894
C 3.166 0.771 0.904
H 3.357 -2.145 -0.270
H 3.100 -3.952 -0.019
H 0.728 -3.706 -0.106
H -1.034 -2.438 0.715
H 0.066 -1.437 1.673
H -2.453 -1.136 2.137
H -1.988 0.699 3.665
H -0.462 0.073 3.062
H -0.287 1.897 1.438
H -0.471 2.559 3.053
H -1.937 3.754 1.414
H -2.883 2.953 2.659
H -3.884 2.527 0.436
H -2.360 1.879 -0.148
H -4.047 0.703 2.104
H -3.874 0.026 0.486
H -1.108 -1.048 -1.714
H -0.638 -2.729 -1.754
H 0.102 -2.073 -3.831
H 1.573 -1.768 -2.941
H 0.839 0.084 -4.522
H -0.605 0.283 -3.552
H 0.961 2.016 -2.986
H 2.267 0.875 -2.748
H -0.214 0.959 -0.963
H 1.273 1.812 -0.643
H 2.342 -0.585 -1.079
H 2.103 -0.866 1.378
H 3.526 0.861 1.926
H 2.993 1.777 0.526
H 3.959 0.318 0.291

**C=C[C@]1(COC2CCCCC2)CCCCC[C@@H]1NC, C17H31NO**

Frequencies (harmonic, cm-1): 14, 31, 55, 85, 90, 103, 124, 146, 159, 174, 196, 208, 225, 234, 253, 275, 290, 314, 336, 351, 366, 384, 412, 420, 439, 454, 475, 503, 520, 554, 602, 656, 696, 732, 769, 798, 807, 818, 839, 856, 862, 887, 903, 912, 937, 939, 944, 953, 964, 985, 994, 1014, 1043, 1046, 1048, 1062, 1071, 1087, 1092, 1096, 1124, 1128, 1141, 1148, 1154, 1162, 1180, 1184, 1198, 1219, 1236, 1240, 1251, 1275, 1283, 1288, 1291, 1295, 1305, 1329, 1332, 1342, 1346, 1356, 1371, 1372, 1377, 1386, 1387, 1393, 1398, 1401, 1403, 1411, 1420, 1431, 1456, 1459, 1482, 1487, 1488, 1490, 1492, 1494, 1497, 1499, 1504, 1507, 1510, 1513, 1528, 1533, 1681, 2951, 2956, 2962, 2980, 3015, 3018, 3019, 3022, 3024, 3025, 3027, 3032, 3036, 3043, 3047, 3063, 3065, 3075, 3076, 3077, 3078, 3082, 3084, 3085, 3090, 3094, 3120, 3140, 3154, 3237, 3510
Zero-point energy: 290.2 kcal/mol
Entropy at 298.15 K (vibrations below 60 cm^-1 counted as 60): 593.8 J/(mol K)
Rotational constants (GHz): 0.609, 0.197, 0.187

50
C17H31NO
C 1.286 1.362 3.295
C 1.059 0.607 2.219
C -0.227 0.493 1.429
C 0.108 0.954 0.003
O 1.024 0.062 -0.594
C 1.631 0.565 -1.774
C 2.783 -0.364 -2.107
C 3.505 0.085 -3.374
C 2.538 0.193 -4.548
C 1.374 1.117 -4.208
C 0.656 0.659 -2.941
C -1.305 1.431 1.982
C -2.710 1.331 1.383
C -3.485 0.105 1.861
C -3.203 -1.192 1.096
C -1.797 -1.363 0.517
C -0.620 -1.006 1.432
N -0.880 -1.449 2.801
C -0.822 -2.896 2.933
H 0.528 1.994 3.734
H 2.260 1.366 3.763
H 1.871 0.002 1.827
H -0.802 1.032 -0.597
H 0.551 1.957 0.064
H 2.029 1.569 -1.562
H 3.466 -0.403 -1.259
H 2.377 -1.370 -2.246
H 3.968 1.061 -3.199
H 4.313 -0.609 -3.607
H 2.149 -0.801 -4.786
H 3.059 0.552 -5.437
H 1.754 2.133 -4.059
H 0.669 1.165 -5.039
H -0.159 1.344 -2.704
H 0.218 -0.332 -3.095
H -0.937 2.454 1.860
H -1.399 1.262 3.056
H -3.252 2.225 1.698
H -2.685 1.368 0.291
H -4.555 0.311 1.800
H -3.252 -0.048 2.915
H -3.422 -2.029 1.761
H -3.902 -1.277 0.261
H -1.688 -2.407 0.215
H -1.700 -0.793 -0.407
H 0.257 -1.529 1.024
H -0.175 -1.041 3.404
H 0.097 -3.331 2.514
H -0.887 -3.168 3.984
H -1.667 -3.353 2.420